## Geometry and vibrations, computed (isolated molecules, Å, at the energy minimum)

### O=C(C1CCCCCC1)[C@H]1CN[C@@H]2CCCN[C@@]2(Cl)C1, C16H27ClN2O

47
O=C(C1CCCCCC1)[C@H]1CN[C@@H]2CCCN[C@@]2(Cl)C1
C -0.16 -1.62 -1.33
H -1.20 -1.27 -1.23
H -1.38 -1.56 -3.86
H 0.84 -3.53 -1.41
H 1.97 1.51 0.17
C -0.29 -1.67 -3.92
H 0.91 5.02 2.42
H -1.57 2.76 4.25
C 0.67 -0.96 -0.25
H -0.34 0.90 -0.49
H 0.26 -0.01 -2.68
C 1.32 4.26 3.09
H -1.93 1.78 1.44
H -0.06 4.76 4.65
Cl -0.13 3.47 0.39
H -1.54 -4.74 -1.56
H -2.10 -3.18 -2.08
C -1.22 -3.82 -2.05
H -1.76 -0.51 0.92
O 1.70 -1.47 0.15
C -0.15 -3.14 -1.19
H -0.34 -3.38 -0.14
H 2.21 4.68 3.57
H 1.44 -1.31 -2.72
C 0.15 0.34 0.31
H -0.24 -5.12 -3.46
C 0.73 2.37 1.69
C 0.09 -3.13 -4.18
N -1.43 1.18 2.08
N 1.75 3.08 2.34
H 2.52 3.28 1.72
C -0.36 1.95 2.69
C -0.88 3.13 3.49
H 0.06 -3.34 -5.25
H 1.81 0.56 1.64
C 0.37 -1.09 -2.67
C -0.79 -4.17 -3.48
C 1.26 1.17 0.93
H -1.69 -4.35 -4.07
H 1.13 -3.27 -3.88
H -0.48 -0.65 2.12
H -1.43 3.80 2.83
H 0.16 1.27 3.38
H 0.76 3.22 4.88
C 0.29 3.87 4.13
C -0.92 0.02 1.38
H 0.03 -1.07 -4.77

Frequencies (harmonic, cm-1): 11, 28, 42, 74, 121, 132, 141, 148, 176, 178, 195, 219, 252, 283, 295, 299, 315, 340, 348, 367, 376, 380, 442, 456, 467, 490, 505, 520, 555, 582, 604, 696, 737, 740, 750, 767, 798, 830, 846, 858, 878, 884, 892, 900, 908, 927, 944, 977, 983, 1008, 1031, 1035, 1038, 1046, 1069, 1079, 1083, 1110, 1112, 1139, 1151, 1152, 1165, 1171, 1195, 1199, 1206, 1213, 1216, 1239, 1245, 1268, 1276, 1290, 1306, 1314, 1316, 1323, 1330, 1341, 1348, 1354, 1360, 1371, 1378, 1385, 1386, 1390, 1397, 1400, 1406, 1411, 1414, 1422, 1480, 1488, 1488, 1491, 1492, 1494, 1496, 1496, 1505, 1510, 1511, 1514, 1515, 1756, 3004, 3008, 3008, 3017, 3020, 3024, 3026, 3027, 3033, 3039, 3042, 3047, 3048, 3056, 3059, 3063, 3070, 3075, 3081, 3086, 3091, 3094, 3098, 3099, 3104, 3504, 3547
Zero-point energy: 1108.7 kJ/mol
Entropy at 298.15 K (vibrations below 60 cm^-1 counted as 60): 581.7 J/(mol K)
Rotational constants (GHz): 0.841, 0.133, 0.129

### CCCC(=O)/C=C(\O)c1ccccc1, C12H14O2

28
CCCC(=O)/C=C(\O)c1ccccc1
H -0.68 -4.90 0.59
C 1.55 4.60 0.53
H 0.28 5.35 -1.02
C -0.01 -2.88 0.37
O -0.76 -1.74 -1.59
C 0.32 -0.40 0.01
C 0.21 0.75 -0.73
H -0.66 -0.19 -2.08
H -0.97 -4.22 -1.01
C -1.00 -3.99 0.06
H -3.11 -4.45 0.27
C 1.61 2.20 0.76
C 0.23 3.21 -0.94
H 1.87 5.57 0.85
C 0.65 4.47 -0.52
C -2.42 -3.63 0.47
C 2.03 3.46 1.17
H -2.47 -3.41 1.54
H 2.00 1.32 1.25
C -0.20 -1.65 -0.49
H -0.06 -2.59 1.42
H -0.47 3.11 -1.76
O -0.37 0.75 -1.92
C 0.69 2.07 -0.29
H -2.77 -2.76 -0.08
H 1.02 -3.22 0.19
H 0.76 -0.37 0.99
H 2.74 3.55 1.98

Frequencies (harmonic, cm-1): 19, 30, 80, 91, 108, 148, 182, 217, 259, 277, 320, 378, 406, 411, 440, 494, 577, 620, 626, 685, 694, 702, 771, 787, 807, 844, 860, 889, 917, 945, 962, 965, 995, 1011, 1018, 1048, 1068, 1090, 1100, 1103, 1117, 1174, 1183, 1204, 1251, 1288, 1309, 1322, 1355, 1377, 1392, 1406, 1418, 1458, 1464, 1490, 1493, 1508, 1516, 1533, 1626, 1647, 1656, 1684, 3026, 3036, 3053, 3071, 3095, 3114, 3122, 3125, 3185, 3193, 3202, 3210, 3220, 3236
Zero-point energy: 614.3 kJ/mol
Entropy at 298.15 K (vibrations below 60 cm^-1 counted as 60): 478.5 J/(mol K)
Rotational constants (GHz): 1.998, 0.282, 0.261

### C#CC/C(O)=C\C(=O)Cc1ccco1, C11H10O3

24
C#CC/C(O)=C\C(=O)Cc1ccco1
C -3.83 0.45 1.09
H 5.27 2.50 -2.18
H 2.04 -0.26 -2.04
H 3.05 -0.82 -0.75
H 2.70 2.30 -0.28
O -2.64 -0.64 -0.44
C 0.62 0.08 0.37
C 3.67 1.01 -1.60
C 1.68 0.71 -0.17
C -0.95 -1.86 0.78
H -4.58 1.08 1.54
C -3.67 0.22 -0.23
C 2.62 0.09 -1.18
H -2.63 -0.38 2.81
H -0.67 -2.06 1.82
H -1.19 -2.82 0.31
H -4.19 0.56 -1.11
C 0.27 -1.30 0.06
O 1.92 1.98 0.19
O 0.90 -2.02 -0.70
H 0.01 0.63 1.07
C 4.51 1.82 -1.90
C -2.12 -0.95 0.78
C -2.82 -0.31 1.75

Frequencies (harmonic, cm-1): 16, 24, 52, 60, 112, 126, 172, 193, 234, 313, 318, 379, 389, 446, 506, 546, 555, 604, 611, 644, 648, 683, 698, 748, 783, 821, 833, 852, 877, 899, 919, 934, 955, 967, 992, 1030, 1100, 1134, 1177, 1198, 1223, 1242, 1269, 1285, 1318, 1319, 1340, 1424, 1435, 1450, 1457, 1550, 1642, 1664, 1737, 2174, 3057, 3077, 3109, 3116, 3200, 3256, 3267, 3292, 3458, 3700
Zero-point energy: 482.1 kJ/mol
Entropy at 298.15 K (vibrations below 60 cm^-1 counted as 60): 486.3 J/(mol K)
Rotational constants (GHz): 1.543, 0.324, 0.296

### O=[N+]([O-])/C=C/C=N/OC(F)(F)F, C4H3F3N2O3

15
O=[N+]([O-])/C=C/C=N/OC(F)(F)F
H 1.83 -1.33 -1.73
F -1.22 1.57 3.23
H 0.71 -1.24 0.60
O -0.71 -0.37 2.24
C 0.38 0.13 -1.10
C 0.18 -0.37 0.24
F -2.81 0.31 2.53
N -0.65 0.26 0.99
H -0.18 1.00 -1.42
O 0.79 1.03 -3.64
C 1.23 -0.47 -1.94
C -1.59 0.31 3.04
O 2.23 -0.56 -3.97
F -1.60 -0.32 4.19
N 1.42 0.05 -3.28

Frequencies (harmonic, cm-1): 35, 53, 65, 95, 138, 175, 236, 236, 338, 354, 455, 465, 479, 567, 626, 658, 709, 713, 761, 867, 910, 968, 984, 998, 1020, 1182, 1230, 1259, 1263, 1300, 1302, 1381, 1387, 1594, 1643, 1701, 3151, 3216, 3250
Zero-point energy: 225.9 kJ/mol
Entropy at 298.15 K (vibrations below 60 cm^-1 counted as 60): 445.1 J/(mol K)
Rotational constants (GHz): 3.618, 0.267, 0.260